**Proton affinities of CSC1CCC(=O)O1, computed (isolated molecules, 298.15 K, ±1.9 kJ/mol)**

ion formed: atom, proton affinity (kJ/mol)
CSC1CCC(=[OH+])O1: O, 847.8
C[SH+]C1CCC(=O)O1: S, 805.0
CSC1CCC(=O)[OH+]1: O, 772.2